**Reaction enthalpies from bond strengths, computed (isolated molecules, 298.15 K, bond dissociation enthalpies in kcal/mol, ±0.5 kcal/mol)**

CSC1CCCN1 + C (methane) → CSC1CCCN1C + [H][H] (hydrogen): ΔH 14.6 kcal/mol
  broken: N-H in CSC1CCCN1 91.4, C-H in C (methane) 104.7
  formed: N-C in CSC1CCCN1C 77.4, H-H in [H][H] (hydrogen) 104.1